Calculated enthalpies of isomers of C13H15Cl (gas phase, 298.15 K, from a machine-learned potential, ±0.03 eV)

isomer,ΔH relative to the lowest isomer listed (eV)
C=C[C@H](Cl)C[C@H](C=C)c1ccccc1,0.000
Clc1ccc([C@H]2C[C@@H]2C2CCC2)cc1,0.449